Conformers, calculated (gas phase, atoms numbered as in the SMILES, hydrogens last, ±0.1 kcal/mol)

CC(=O)CNS(=O)(=O)CC1CC1:

| conformer | shape | ΔE (kcal/mol) |
| --- | --- | --- |
| 1 | C1-C2-C4-N5 179°; C2-C4-N5-S6 138°; C4-N5-S6-O7 -144°; N5-S6-C9-C10 -64°; S6-C9-C10-C11 158° | 0.00 |
| 2 | C1-C2-C4-N5 175°; C2-C4-N5-S6 -100°; C4-N5-S6-O7 -168°; N5-S6-C9-C10 60°; S6-C9-C10-C11 145° | 0.75 |
| 3 | C1-C2-C4-N5 179°; C2-C4-N5-S6 -138°; C4-N5-S6-O7 14°; N5-S6-C9-C10 175°; S6-C9-C10-C11 149° | 0.96 |
| 4 | C1-C2-C4-N5 -178°; C2-C4-N5-S6 99°; C4-N5-S6-O7 176°; N5-S6-C9-C10 177°; S6-C9-C10-C11 82° | 1.13 |

O=C(O)C/C=C/C=N\c1ccc(C(F)(F)F)cc1:

| conformer | shape | ΔE (kcal/mol) |
| --- | --- | --- |
| 1 | O1-C2-O3-H19 0°; O1-C2-C4-C5 13°; C2-C4-C5-C6 133°; C5-C6-C7-N8 -179°; C7-N8-C9-C10 75° | 0.00 |
| 2 | O1-C2-O3-H19 0°; O1-C2-C4-C5 -10°; C2-C4-C5-C6 -132°; C5-C6-C7-N8 179°; C7-N8-C9-C10 -99° | 0.00 |
| 3 | O1-C2-O3-H19 0°; O1-C2-C4-C5 128°; C2-C4-C5-C6 -120°; C5-C6-C7-N8 179°; C7-N8-C9-C10 -105° | 0.62 |
| 4 | O1-C2-O3-H19 -1°; O1-C2-C4-C5 93°; C2-C4-C5-C6 -1°; C5-C6-C7-N8 -179°; C7-N8-C9-C10 91° | 1.36 |
| 5 | O1-C2-O3-H19 -1°; O1-C2-C4-C5 -37°; C2-C4-C5-C6 -5°; C5-C6-C7-N8 -179°; C7-N8-C9-C10 -117° | 1.41 |

O=C(O)C/C=C\C=N/c1ccc(C(F)(F)F)cc1:

| conformer | shape | ΔE (kcal/mol) |
| --- | --- | --- |
| 1 | O1-C2-O3-H19 0°; O1-C2-C4-C5 -10°; C2-C4-C5-C6 -145°; C5-C6-C7-N8 178°; C7-N8-C9-C10 -72° | 0.00 |
| 2 | O1-C2-O3-H19 0°; O1-C2-C4-C5 -10°; C2-C4-C5-C6 -150°; C5-C6-C7-N8 -179°; C7-N8-C9-C10 109° | 0.03 |
| 3 | O1-C2-O3-H19 0°; O1-C2-C4-C5 -12°; C2-C4-C5-C6 -139°; C5-C6-C7-N8 177°; C7-N8-C9-C10 113° | 0.04 |
| 4 | O1-C2-O3-H19 -1°; O1-C2-C4-C5 115°; C2-C4-C5-C6 -110°; C5-C6-C7-N8 -180°; C7-N8-C9-C10 90° | 0.61 |

CSCN(C)c1snc(SC)c1NC(=O)CCl:

| conformer | shape | ΔE (kcal/mol) |
| --- | --- | --- |
| 1 | C1-S2-C3-N4 -63°; S2-C3-N4-C5 -61°; C3-N4-C6-S7 27°; N8-C9-S10-C11 2°; C9-C12-N13-C14 -102° | 0.00 |
| 2 | C1-S2-C3-N4 -69°; S2-C3-N4-C5 -61°; C3-N4-C6-S7 -146°; N8-C9-S10-C11 5°; C9-C12-N13-C14 -120° | 0.78 |
| 3 | C1-S2-C3-N4 64°; S2-C3-N4-C5 73°; C3-N4-C6-S7 59°; N8-C9-S10-C11 3°; C9-C12-N13-C14 -116° | 2.00 |
| 4 | C1-S2-C3-N4 -66°; S2-C3-N4-C5 -62°; C3-N4-C6-S7 -162°; N8-C9-S10-C11 -1°; C9-C12-N13-C14 -79° | 2.29 |
| 5 | C1-S2-C3-N4 60°; S2-C3-N4-C5 -130°; C3-N4-C6-S7 -54°; N8-C9-S10-C11 -4°; C9-C12-N13-C14 116° | 2.64 |

FC(F)(F)O[C@H]1O[C@@H]1c1ccc(Cl)cc1:

| conformer | shape | ΔE (kcal/mol) |
| --- | --- | --- |
| 1 | F1-C2-O5-C6 -56°; C2-O5-C6-O7 94°; O7-C8-C9-C10 -18° | 0.00 |
| 2 | F1-C2-O5-C6 -58°; C2-O5-C6-O7 -162°; O7-C8-C9-C10 -18° | 0.83 |

CC(=O)NCCCCCN:

| conformer | shape | ΔE (kcal/mol) |
| --- | --- | --- |
| 1 | C1-C2-N4-C5 176°; C2-N4-C5-C6 -90°; N4-C5-C6-C7 -44°; C5-C6-C7-C8 -56°; C6-C7-C8-C9 147° | 0.00 |
| 2 | C1-C2-N4-C5 179°; C2-N4-C5-C6 174°; N4-C5-C6-C7 -66°; C5-C6-C7-C8 139°; C6-C7-C8-C9 -90°; hydrogen bond N4-H···N10 2.13 Å | 0.13 |
| 3 | C1-C2-N4-C5 176°; C2-N4-C5-C6 -80°; N4-C5-C6-C7 175°; C5-C6-C7-C8 -59°; C6-C7-C8-C9 -51° | 0.37 |
| 4 | C1-C2-N4-C5 175°; C2-N4-C5-C6 -79°; N4-C5-C6-C7 178°; C5-C6-C7-C8 -179°; C6-C7-C8-C9 179° | 0.82 |
| 5 | C1-C2-N4-C5 178°; C2-N4-C5-C6 -79°; N4-C5-C6-C7 -58°; C5-C6-C7-C8 -60°; C6-C7-C8-C9 -175° | 0.94 |